## Bond dissociation enthalpies (calculated, isolated molecules, 298.15 K, some bonds left out, ±0.5 kcal/mol)

### Cn1cnc(CO)c1

| bond | radicals formed | bond dissociation enthalpy (kcal/mol) |
| --- | --- | --- |
| C-N | [CH3] + OCC1=C[N]C=N1 | 78.4 |
| C-C | Cn1c[c]nc1 + [CH2]O | 105.9 |
| C-O | [CH2]c1cn(C)cn1 + [OH] | 83.5 |
| C-H | [CH2]n1cnc(CO)c1 + [H] | 94.7 |
| C-H | Cn1[c]nc(CO)c1 + [H] | 117.0 |
| C-H | Cn1cnc([CH]O)c1 + [H] | 83.1 |
| O-H | Cn1cnc(C[O])c1 + [H] | 105.6 |
| C-H | Cn1[c]c(CO)nc1 + [H] | 120.4 |

### Cn1cnnc1CC(c1csc(S(C)(=O)=O)c1)[Si](C)(C)C

| bond | radicals formed | bond dissociation enthalpy (kcal/mol) |
| --- | --- | --- |
| C-N | [CH3] + C[Si](C)(C)C(CC1=NN=C[N]1)c1csc(S(C)(=O)=O)c1 | 85.2 |
| C-C | Cn1[c]nnc1 + [CH2]C(c1csc(S(C)(=O)=O)c1)[Si](C)(C)C | 111.7 |
| C-C | [CH2]c1nncn1C + C[Si](C)(C)[CH]c1csc(S(C)(=O)=O)c1 | 69.4 |
| C-C | Cn1cnnc1C[CH][Si](C)(C)C + CS(=O)(=O)c1c[c]cs1 | 104.6 |
| C-S | Cn1cnnc1CC(c1c[c]sc1)[Si](C)(C)C + C[S](=O)=O | 86.8 |
| C-S | Cn1cnnc1CC(c1csc([S](=O)=O)c1)[Si](C)(C)C + [CH3] | 72.8 |
| C-Si | Cn1cnnc1C[CH]c1csc(S(C)(=O)=O)c1 + C[Si](C)C | 81.2 |
| C-Si | Cn1cnnc1CC(c1csc(S(C)(=O)=O)c1)[Si](C)C + [CH3] | 92.7 |
| C-H | [CH2]n1cnnc1CC(c1csc(S(C)(=O)=O)c1)[Si](C)(C)C + [H] | 96.8 |
| C-H | Cn1[c]nnc1CC(c1csc(S(C)(=O)=O)c1)[Si](C)(C)C + [H] | 118.5 |
| C-H | Cn1cnnc1[CH]C(c1csc(S(C)(=O)=O)c1)[Si](C)(C)C + [H] | 87.5 |
| C-H | Cn1cnnc1C[C](c1csc(S(C)(=O)=O)c1)[Si](C)(C)C + [H] | 88.5 |
| C-H | Cn1cnnc1CC(c1[c]sc(S(C)(=O)=O)c1)[Si](C)(C)C + [H] | 117.5 |
| C-H | [CH2]S(=O)(=O)c1cc(C(Cc2nncn2C)[Si](C)(C)C)cs1 + [H] | 103.8 |
| C-H | Cn1cnnc1CC(c1[c]c(S(C)(=O)=O)sc1)[Si](C)(C)C + [H] | 116.0 |
| C-H | [CH2][Si](C)(C)C(Cc1nncn1C)c1csc(S(C)(=O)=O)c1 + [H] | 100.4 |

### Cn1cnnc1O

| bond | radicals formed | bond dissociation enthalpy (kcal/mol) |
| --- | --- | --- |
| C-N | [CH3] + OC1=NN=C[N]1 | 78.6 |
| C-O | Cn1[c]nnc1 + [OH] | 120.5 |
| C-H | [CH2]n1cnnc1O + [H] | 95.8 |
| C-H | Cn1[c]nnc1O + [H] | 118.1 |
| O-H | Cn1cnnc1[O] + [H] | 82.4 |

### Cn1cnnn1

| bond | radicals formed | bond dissociation enthalpy (kcal/mol) |
| --- | --- | --- |
| C-N | [CH3] + C1=NN=N[N]1 | 98.2 |
| C-H | [CH2]n1cnnn1 + [H] | 96.5 |
| C-H | Cn1[c]nnn1 + [H] | 120.8 |

### Cn1nc(C(=O)O)c(N)c1C(=O)O

| bond | radicals formed | bond dissociation enthalpy (kcal/mol) |
| --- | --- | --- |
| C-N | [CH3] + NC1=C(C(=O)O)[N]N=C1C(=O)O | 77.9 |
| C-C | Cn1n[c]c(N)c1C(=O)O + O=[C]O | 116.3 |
| C-O | Cn1nc([C]=O)c(N)c1C(=O)O + [OH] | 109.9 |
| C-N | Cn1nc(C(=O)O)[c]c1C(=O)O + [NH2] | 117.6 |
| C-C | Cn1[c]c(N)c(C(=O)O)n1 + O=[C]O | 112.8 |
| C-H | [CH2]n1nc(C(=O)O)c(N)c1C(=O)O + [H] | 93.1 |
| O-H | Cn1nc(C([O])=O)c(N)c1C(=O)O + [H] | 111.8 |
| N-H | Cn1nc(C(=O)O)c([NH])c1C(=O)O + [H] | 90.8 |

### Cn1nc(CN)c(S)c1C(C)(C)C

| bond | radicals formed | bond dissociation enthalpy (kcal/mol) |
| --- | --- | --- |
| C-N | [CH3] + CC(C)(C)C1=C(S)C(CN)=N[N]1 | 76.5 |
| C-C | Cn1n[c]c(S)c1C(C)(C)C + [CH2]N | 104.2 |
| C-N | [CH2]c1nn(C)c(C(C)(C)C)c1S + [NH2] | 76.9 |
| C-S | Cn1nc(CN)[c]c1C(C)(C)C + [SH] | 92.5 |
| C-C | Cn1[c]c(S)c(CN)n1 + C[C](C)C | 103.1 |
| C-C | C[C](C)c1c(S)c(CN)nn1C + [CH3] | 74.4 |
| C-H | [CH2]n1nc(CN)c(S)c1C(C)(C)C + [H] | 93.1 |
| C-H | Cn1nc([CH]N)c(S)c1C(C)(C)C + [H] | 82.7 |
| N-H | Cn1nc(C[NH])c(S)c1C(C)(C)C + [H] | 101.2 |
| S-H | Cn1nc(CN)c([S])c1C(C)(C)C + [H] | 76.4 |
| C-H | [CH2]C(C)(C)c1c(S)c(CN)nn1C + [H] | 100.4 |